Calculated bond dissociation enthalpy by substituent (isolated molecules, 298.15 K, from a machine-learned potential, ±2 kJ/mol)

{"substituent": "cyclopropyl", "molecule": "CC(=O)NCC(=O)OC(=O)CC1CC1", "product": "CC(=O)NC[C]=O + [O]C(=O)CC1CC1", "bond_dissociation_enthalpy_kj_per_mol": 381.0}
{"substituent": "trifluoromethyl", "molecule": "CC(=O)NCC(=O)OC(=O)CC(F)(F)F", "product": "CC(=O)NC[C]=O + [O]C(=O)CC(F)(F)F", "bond_dissociation_enthalpy_kj_per_mol": 387.0}
{"substituent": "4-pyridyl", "molecule": "CC(=O)NCC(=O)OC(=O)Cc1ccncc1", "product": "CC(=O)NC[C]=O + [O]C(=O)Cc1ccncc1", "bond_dissociation_enthalpy_kj_per_mol": 389.4}
{"substituent": "oxiranyl", "molecule": "CC(=O)NCC(=O)OC(=O)CC1CO1", "product": "CC(=O)NC[C]=O + [O]C(=O)CC1CO1", "bond_dissociation_enthalpy_kj_per_mol": 390.5}
{"substituent": "4-chlorophenyl", "molecule": "CC(=O)NCC(=O)OC(=O)Cc1ccc(Cl)cc1", "product": "CC(=O)NC[C]=O + [O]C(=O)Cc1ccc(Cl)cc1", "bond_dissociation_enthalpy_kj_per_mol": 391.8}

{"substituent": "methyl", "molecule": "Cc1ccc(-c2ccco2)cc1 (2-(4-methylphenyl)furan)", "product": "Cc1[c]cc(-c2ccco2)cc1 + [H]", "bond_dissociation_enthalpy_kj_per_mol": 471.1}
{"substituent": "methoxy", "molecule": "COc1ccc(-c2ccco2)cc1 (2-(4-methoxyphenyl)furan)", "product": "COc1[c]cc(-c2ccco2)cc1 + [H]", "bond_dissociation_enthalpy_kj_per_mol": 471.3}
{"substituent": "H", "molecule": "c1ccc(-c2ccco2)cc1 ((2-furyl)benzene)", "product": "[c]1cccc(-c2ccco2)c1 + [H]", "bond_dissociation_enthalpy_kj_per_mol": 471.4}
{"substituent": "fluoro", "molecule": "Fc1ccc(-c2ccco2)cc1 (2-(4-fluorophenyl)furan)", "product": "Fc1[c]cc(-c2ccco2)cc1 + [H]", "bond_dissociation_enthalpy_kj_per_mol": 482.2}
{"substituent": "nitro", "molecule": "O=[N+]([O-])c1ccc(-c2ccco2)cc1 (2-(4-nitrophenyl)furan)", "product": "O=[N+]([O-])c1[c]cc(-c2ccco2)cc1 + [H]", "bond_dissociation_enthalpy_kj_per_mol": 483.9}

{"substituent": "4-pyridyl", "molecule": "COc1ccc(CCC(Cl)c2ccncc2)cc1", "product": "[CH2]Cc1ccc(OC)cc1 + Cl[CH]c1ccncc1", "bond_dissociation_enthalpy_kj_per_mol": 332.6}
{"substituent": "ethynyl", "molecule": "C#CC(Cl)CCc1ccc(OC)cc1", "product": "C#C[CH]Cl + [CH2]Cc1ccc(OC)cc1", "bond_dissociation_enthalpy_kj_per_mol": 334.0}
{"substituent": "acetyl", "molecule": "COc1ccc(CCC(Cl)C(C)=O)cc1", "product": "[CH2]Cc1ccc(OC)cc1 + CC(=O)[CH]Cl", "bond_dissociation_enthalpy_kj_per_mol": 342.2}
{"substituent": "ethyl", "molecule": "CCC(Cl)CCc1ccc(OC)cc1", "product": "CC[CH]Cl + [CH2]Cc1ccc(OC)cc1", "bond_dissociation_enthalpy_kj_per_mol": 377.4}
{"substituent": "H", "molecule": "COc1ccc(CCCCl)cc1", "product": "[CH2]Cc1ccc(OC)cc1 + [CH2]Cl", "bond_dissociation_enthalpy_kj_per_mol": 377.7}